**Conformers, computed (gas phase, atoms numbered as in the SMILES, hydrogens last, machine-learned potential, ±0.1 kcal/mol)**

FC(F)[C@H]1CC[C@H]2CCC[C@H]2N1

conformer: shape, ΔE (kcal/mol)
1: F1-C2-C4-C5 -179°; C2 on C4 equatorial; C8 on C7 axial; C10 on C11 equatorial, 0.00
2: F1-C2-C4-C5 -60°; C2 on C4 equatorial; C8 on C7 axial; C10 on C11 equatorial, 1.53
3: F1-C2-C4-C5 67°; C2 on C4 equatorial; C8 on C7 axial; C10 on C11 equatorial, 2.54
4: F1-C2-C4-C5 -178°, 3.28
5: F1-C2-C4-C5 172°; C2 on C4 equatorial; C8 on C7 axial; C10 on C11 equatorial, 3.48

FC(F)[C@H]1CC[C@@H]2CCC[C@@H]2N1

1: F1-C2-C4-C5 -179°; C2 on C4 equatorial; C8 on C7 equatorial; C10 on C11 axial, 0.00
2: F1-C2-C4-C5 -179°; C2 on C4 axial; C8 on C7 axial; C10 on C11 equatorial, 0.58
3: F1-C2-C4-C5 57°; C2 on C4 equatorial; C8 on C7 equatorial; C10 on C11 axial, 0.74
4: F1-C2-C4-C5 -61°; C2 on C4 axial; C8 on C7 axial; C10 on C11 equatorial, 1.59
5: F1-C2-C4-C5 62°; C2 on C4 axial; C8 on C7 axial; C10 on C11 equatorial, 2.38

C=Cc1ccc(CC(C)=O)cc1

1: C1-C2-C3-C4 -7°; C5-C6-C7-C8 -65°; C6-C7-C8-C9 -74°, 0.00
2: C1-C2-C3-C4 -179°; C5-C6-C7-C8 -69°; C6-C7-C8-C9 -75°, 0.04
3: C1-C2-C3-C4 -3°; C5-C6-C7-C8 67°; C6-C7-C8-C9 58°, 0.12
4: C1-C2-C3-C4 -175°; C5-C6-C7-C8 -103°; C6-C7-C8-C9 56°, 0.16

O=C1O[C@H](C2CC2)C[C@H]1O

1: O3-C4-C5-C6 79°; C8-C9-O10-H20 146°, 0.00
2: O3-C4-C5-C6 -33°; C8-C9-O10-H20 149°, 0.08
3: O3-C4-C5-C6 84°; C8-C9-O10-H20 168°, 0.73
4: O3-C4-C5-C6 -170°; C8-C9-O10-H20 147°, 0.95
5: O3-C4-C5-C6 -38°; C8-C9-O10-H20 169°, 1.15

O=C1O[C@H](C2CC2)C[C@@H]1O

1: O3-C4-C5-C6 153°; C8-C9-O10-H20 -143°, 0.00
2: O3-C4-C5-C6 -37°; C8-C9-O10-H20 -144°, 0.41
3: O3-C4-C5-C6 80°; C8-C9-O10-H20 -170°, 1.82
4: O3-C4-C5-C6 -37°; C8-C9-O10-H20 -169°, 2.77

C=C[SiH2]OC[SiH3]

1: C1-C2-Si3-O4 -118°; C2-Si3-O4-C5 62°; Si3-O4-C5-Si6 -176°, 0.00
2: C1-C2-Si3-O4 -118°; C2-Si3-O4-C5 59°; Si3-O4-C5-Si6 -117°, 0.31
3: C1-C2-Si3-O4 0°; C2-Si3-O4-C5 -180°; Si3-O4-C5-Si6 180°, 0.55
4: C1-C2-Si3-O4 -14°; C2-Si3-O4-C5 -71°; Si3-O4-C5-Si6 179°, 0.56
5: C1-C2-Si3-O4 -119°; C2-Si3-O4-C5 59°; Si3-O4-C5-Si6 104°, 0.57